**Calculated proton affinities (gas phase, 298.15 K, ±0.5 kcal/mol)**

NCN1CCC(S)CC1=O

ion formed	atom	proton affinity (kcal/mol)
[NH3+]CN1CCC(S)CC1=O	N	224.2
NCN1CCC(S)CC1=[OH+]	O	223.7
NCN1CCC([SH2+])CC1=O	S	188.4

NCN1CCC([N+](=O)[O-])CC1=O

ion formed	atom	proton affinity (kcal/mol)
[NH3+]CN1CCC([N+](=O)[O-])CC1=O	N	223.3
NCN1CCC([N+](=O)[O-])CC1=[OH+]	O	222.3